**Conformers, calculated (isolated molecules, atoms numbered as in the SMILES, hydrogens last, ±0.4 kJ/mol)**

C=Cc1cccc([Si@@](C)(CBr)C/C=N\O)c1NN:

conformer: shape, relative energy (kJ/mol)
1: C1-C2-C3-C4 -28°; C6-C7-Si8-C9 3°; C7-Si8-C10-Br11 -48°; C7-Si8-C12-C13 -118°; Si8-C12-C13-N14 -78°, 0.0
2: C1-C2-C3-C4 27°; C6-C7-Si8-C9 11°; C7-Si8-C10-Br11 -55°; C7-Si8-C12-C13 60°; Si8-C12-C13-N14 93°, 0.2
3: C1-C2-C3-C4 42°; C6-C7-Si8-C9 -17°; C7-Si8-C10-Br11 -49°; C7-Si8-C12-C13 47°; Si8-C12-C13-N14 95°, 3.9
4: C1-C2-C3-C4 -44°; C6-C7-Si8-C9 -20°; C7-Si8-C10-Br11 -180°; C7-Si8-C12-C13 46°; Si8-C12-C13-N14 95°, 4.4
5: C1-C2-C3-C4 -32°; C6-C7-Si8-C9 5°; C7-Si8-C10-Br11 -174°; C7-Si8-C12-C13 72°; Si8-C12-C13-N14 -94°; hydrogen bond N18-H···O15 2.11 Å, 6.2

C=Cc1cccc2c1[C@@H](C)C[C@@H](Br)[C@@]2(C)NN:

1: C1-C2-C3-C4 33°; C12-C14-N16-N17 177°; C14-N16-N17-H35 -80°, 0.0
2: C1-C2-C3-C4 33°; C12-C14-N16-N17 -51°; C14-N16-N17-H35 -78°, 3.2
3: C1-C2-C3-C4 33°; C12-C14-N16-N17 -80°; C14-N16-N17-H35 81°, 4.8
4: C1-C2-C3-C4 34°; C12-C14-N16-N17 174°; C14-N16-N17-H35 85°, 7.5
5: C1-C2-C3-C4 34°; C12-C14-N16-N17 -61°; C14-N16-N17-H35 -88°, 10.4